# Reaction thermochemistry, computed (isolated molecules, 298.15 K, ±1.8 to 5 kJ/mol)

| reaction | type | ΔH (kJ/mol) |
| --- | --- | --- |
| CSC(O)(C#N)CN(C)C + ClCl (chlorine) ⇌ CSC(O)(C#N)CN(C)CCl + Cl (hydrogen chloride) | chlorination of a saturated carbon | -122.0 |
| CSC(O)(C#N)CN(C)C + OO (hydrogen peroxide) ⇌ CN(C)CC(O)(C#N)S(C)=O + O (water) | oxidation of the sulfur atom with hydrogen peroxide | -215.2 |
| Cc1c[nH]c(C#CC2(CC(=O)c3cnsc3)Cc3ccccc32)n1 + ClCl (chlorine) ⇌ Cc1c[nH]c(C#CC2(CC(=O)c3cnsc3)Cc3ccc(Cl)cc32)n1 + Cl (hydrogen chloride) | chlorination of the aromatic ring | -115.4 |
| Cc1c[nH]c(C#CC2(CC(=O)c3cnsc3)Cc3ccccc32)n1 + ClCl (chlorine) ⇌ Cc1c[nH]c(C#CC2(C(Cl)C(=O)c3cnsc3)Cc3ccccc32)n1 + Cl (hydrogen chloride) | chlorination of a saturated carbon | -111.2 |
| CN(O)C1CCCCO1 + ClCl (chlorine) ⇌ CN(O)C1CC(Cl)CCO1 + Cl (hydrogen chloride) | chlorination of a saturated carbon | -128.2 |
| CN(O)C1CCCCO1 + ClCl (chlorine) ⇌ CN(O)C1(Cl)CCCCO1 + Cl (hydrogen chloride) | chlorination of a saturated carbon | -144.3 |
| CC(C)(C)c1c(O)cccc1C=O + CO (methanol) ⇌ COC(O)c1cccc(O)c1C(C)(C)C | addition of methanol to the carbonyl group | -31.8 |
| CC(C)(C)c1c(O)cccc1C=O + O[N+](=O)[O-] (nitric acid) ⇌ CC(C)(C)c1c(O)cc([N+](=O)[O-])cc1C=O + O (water) | nitration of the aromatic ring with nitric acid | -119.2 |
| C=CC(N)=O + C (methane) ⇌ C=CC (propene) + NC=O (formamide) | exchange of groups with methane | 34.3 |
| C=CC(N)=O + O (water) ⇌ NC(=O)CCO | addition of water to the C=C bond | -46.8 |
| CC(=O)OCOC(=O)NCC(C)C + ClCl (chlorine) ⇌ CC(=O)OCOC(=O)NCC(C)(C)Cl + Cl (hydrogen chloride) | chlorination of a saturated carbon | -140.6 |
| CC(=O)OCOC(=O)NCC(C)C + C (methane) ⇌ CC (ethane) + CC(C)CNC(=O)OCOC=O | exchange of groups with methane | 43.3 |
| CN(C)CC(=O)N(C)CF + C (methane) ⇌ CCN(C)C + CN(C=O)CF | exchange of groups with methane | 28.7 |
| CN(C)CC(=O)N(C)CF + ClCl (chlorine) ⇌ CN(C)CC(=O)N(CF)CCl + Cl (hydrogen chloride) | chlorination of a saturated carbon | -122.5 |
| CN(C)C1C(=O)NC1c1ccco1 + ClCl (chlorine) ⇌ CN(C)C1(Cl)C(=O)NC1c1ccco1 + Cl (hydrogen chloride) | chlorination of a saturated carbon | -138.3 |
| CN(C)C1C(=O)NC1c1ccco1 + ClCl (chlorine) ⇌ CN(CCl)C1C(=O)NC1c1ccco1 + Cl (hydrogen chloride) | chlorination of a saturated carbon | -139.9 |